Geometry, calculated (gas phase, Å, at the energy minimum):

18
C8H7NO2
H 3.190 -1.881 0.432
O -2.480 2.767 -0.404
H -1.343 4.736 -0.413
O -0.654 4.068 -0.307
C -0.326 1.765 -0.134
C 0.043 -0.699 0.048
C 2.114 -1.878 0.322
H -1.650 -2.026 -0.052
C -0.774 0.505 -0.100
C 0.197 -3.093 0.190
N 1.524 -3.079 0.324
H 1.984 0.250 0.198
H -1.844 0.358 -0.195
C -0.577 -1.947 0.052
C -1.285 2.875 -0.295
H -0.271 -4.069 0.194
H 0.719 2.027 -0.050
C 1.433 -0.679 0.189

Structure: O=C(O)/C=C/c1ccncc1

18
C8H7NO2
H 0.778 -2.639 0.128
H -1.374 -0.076 -2.867
O -1.815 1.624 -0.086
N 1.816 -0.532 2.536
C -1.874 1.229 -1.223
H 1.859 -2.580 2.352
C 0.532 -0.497 0.031
C 1.450 0.609 1.946
H 0.532 1.642 0.311
O -2.757 1.733 -2.115
C 0.809 0.683 0.717
H -3.256 2.410 -1.642
C 1.556 -1.659 1.870
H 1.679 1.517 2.489
C -0.096 -0.567 -1.297
H 0.296 -1.366 -1.919
C -1.075 0.161 -1.856
C 0.943 -1.692 0.625

Structure: O=C(O)/C=C\c1ccncc1

21
C9H6F4O2
O -1.017 0.898 -0.405
H 0.900 -2.448 -1.375
H -1.675 1.675 -2.213
C 2.191 -2.500 0.340
H 3.374 -2.365 2.113
C 1.192 -1.972 -0.451
C -2.448 2.750 -0.545
H -2.900 0.800 -1.272
C 1.954 -0.743 1.936
C 0.569 -0.798 -0.028
C -2.038 1.461 -1.211
H 2.251 -0.269 2.860
C 2.587 -1.911 1.530
F -2.926 2.548 0.682
C -0.499 -0.247 -0.898
O -0.878 -0.742 -1.928
F -1.431 3.605 -0.448
C 0.946 -0.180 1.162
H 0.455 0.728 1.475
F -3.408 3.333 -1.269
F 2.803 -3.625 -0.055

Structure: O=C(OCC(F)(F)F)c1cccc(F)c1

17
C6H7NO3
C 0.007 -0.910 0.671
C 0.626 1.026 -2.386
C 0.621 0.703 -0.927
H -1.160 -0.539 2.416
H 2.229 -0.828 0.780
C 1.328 -0.775 1.412
H -0.393 0.997 -2.765
H 1.201 0.276 -2.925
O 0.992 1.421 -0.034
H -0.883 0.894 1.437
O 0.132 -0.539 -0.703
O 1.386 -0.693 2.610
C -1.110 -0.168 1.394
H -0.227 -1.975 0.629
H 1.055 2.010 -2.534
N -3.406 -0.531 0.193
C -2.397 -0.369 0.733

Structure: CC(=O)O[C@@H](C=O)CC#N

26
C9H11ClN2OSSi
H -0.981 0.139 -3.511
C -0.981 1.246 2.384
C 1.033 -1.680 -1.930
H 1.307 2.280 -1.634
H 1.258 -1.624 -2.998
N 0.475 -3.093 2.660
H -1.578 3.038 2.224
C 1.650 1.261 -1.799
N -0.014 -2.153 3.363
Cl -0.930 2.596 0.084
H 1.971 1.175 -2.838
C -0.634 1.149 1.014
H 1.962 -1.927 -1.416
H -1.044 0.208 4.256
C -0.097 0.020 0.405
H -1.654 1.233 -2.300
O -1.498 2.374 2.918
H 2.523 1.091 -1.167
H 0.328 -2.499 -1.790
Si 0.337 -0.016 -1.446
C -0.788 0.161 3.208
C -0.253 -0.997 2.646
C 0.086 -1.072 1.283
H -1.961 -0.501 -2.194
S 0.698 -2.659 1.031
C -1.212 0.250 -2.450

Structure: C[Si](C)(C)c1c(Cl)c(O)cc2nnsc12

29
C12H14O3
H -0.451 0.750 1.418
H -0.088 -1.726 3.180
H -1.460 -0.641 3.305
H -3.079 1.364 -2.251
C -1.425 -1.803 1.493
C -1.695 -0.282 -2.357
C 2.711 0.455 -0.729
C -1.105 1.927 -1.629
C 0.125 0.103 2.088
C -0.722 -1.045 2.612
C -0.394 -0.705 -2.150
H -2.067 -1.136 0.915
H 0.939 2.235 -1.065
H 0.481 0.755 2.891
O 1.765 -1.482 1.294
C 2.185 0.746 0.668
C 0.561 0.195 -1.677
H -1.372 2.955 -1.426
H -2.431 -0.986 -2.719
O 2.474 1.752 1.272
C 1.349 -0.346 1.342
H -0.703 -2.249 0.812
C -2.061 1.038 -2.093
O 1.814 -0.320 -1.492
C 0.213 1.518 -1.418
H 3.615 -0.144 -0.637
H -2.045 -2.603 1.896
H 2.960 1.404 -1.208
H -0.093 -1.726 -2.337

Structure: CCCC(=O)C(=O)COc1ccccc1